Bond lengths and angles (computed, gas phase, atoms numbered as in the SMILES, hydrogens last)

Clc1ccc(-c2ccc(Br)s2)cc1

bond	length (Å)
Cl1-C2	1.730
C2:C3	1.389
C3:C4	1.387
C4:C5	1.399
C5-C6	1.465
C6:C7	1.371
C7:C8	1.421
C8:C9	1.363
C9-Br10	1.866
C9:S11	1.715
C5:C12	1.397
C12:C13	1.388
C13:C2	1.388
S11:C6	1.728
C3-H14	1.080
C4-H15	1.081
C7-H16	1.080
C8-H17	1.078
C12-H18	1.082
C13-H19	1.080

angle	value (degrees)
Cl1-C2-C3	119.5
Cl1-C2-C13	119.6
C3-C2-C13	120.9
C2-C3-C4	119.3
C3-C4-C5	121.0
C4-C5-C6	120.1
C4-C5-C12	118.5
C6-C5-C12	121.4
C5-C6-C7	128.2
C5-C6-S11	121.1
C7-C6-S11	110.7
C6-C7-C8	113.6
C7-C8-C9	111.5
C8-C9-Br10	126.9

Clc1ccc([C@H]2CO2)s1

bond	length (Å)
Cl1-C2	1.710
C2:C3	1.362
C3:C4	1.424
C4:C5	1.365
C5-C6	1.477
C6-C7	1.467
C7-O8	1.430
C5:S9	1.724
S9:C2	1.720
O8-C6	1.423
C3-H10	1.078
C4-H11	1.079
C6-H12	1.084
C7-H13	1.082
C7-H14	1.082

angle	value (degrees)
Cl1-C2-C3	127.2
Cl1-C2-S9	120.2
C3-C2-S9	112.6
C2-C3-C4	111.7
C3-C4-C5	113.0
C4-C5-C6	127.5
C4-C5-S9	111.6
C6-C5-S9	120.9
C5-C6-C7	121.0
C5-C6-O8	115.1
C7-C6-O8	59.3
C6-C7-O8	58.8
C7-O8-C6	61.9
C5-S9-C2	91.1

Clc1ccc(Oc2ccccc2)s1

bond	length (Å)
Cl1-C2	1.711
C2:C3	1.360
C3:C4	1.427
C4:C5	1.359
C5-O6	1.358
O6-C7	1.385
C7:C8	1.388
C8:C9	1.393
C9:C10	1.388
C10:C11	1.393
C11:C12	1.387
C5:S13	1.736
S13:C2	1.723
C12:C7	1.390
C3-H14	1.078
C4-H15	1.078
C8-H16	1.080
C9-H17	1.081
C10-H18	1.080
C11-H19	1.081
C12-H20	1.080

angle	value (degrees)
Cl1-C2-C3	127.0
Cl1-C2-S13	119.9
C3-C2-S13	113.1
C2-C3-C4	112.0
C3-C4-C5	112.2
C4-C5-O6	127.0
C4-C5-S13	112.6
O6-C5-S13	120.2
C5-O6-C7	117.8
O6-C7-C8	123.3
O6-C7-C12	115.4
C8-C7-C12	121.3
C7-C8-C9	118.7
C8-C9-C10	120.8

2-chlorothiophene, Clc1cccs1

bond	length (Å)
Cl1-C2	1.710
C2:C3	1.363
C3:C4	1.423
C4:C5	1.365
C5:S6	1.714
S6:C2	1.717
C3-H7	1.078
C4-H8	1.078
C5-H9	1.076

angle	value (degrees)
Cl1-C2-C3	127.0
Cl1-C2-S6	120.4
C3-C2-S6	112.6
C2-C3-C4	111.5
C3-C4-C5	112.8
C4-C5-S6	111.9
C5-S6-C2	91.2

FC(F)(F)Oc1ccc(-c2ccncc2)s1

bond	length (Å)
F1-C2	1.316
C2-F3	1.329
C2-F4	1.329
C2-O5	1.359
O5-C6	1.378
C6:C7	1.360
C7:C8	1.419
C8:C9	1.372
C9-C10	1.463
C10:C11	1.396
C11:C12	1.387
C12:N13	1.336
N13:C14	1.335
C14:C15	1.389
C9:S16	1.726
S16:C6	1.719
C15:C10	1.395
C7-H17	1.078
C8-H18	1.079
C11-H19	1.080
C12-H20	1.082
C14-H21	1.082
C15-H22	1.082

angle	value (degrees)
F1-C2-F3	108.9
F1-C2-F4	108.9
F1-C2-O5	107.2
F3-C2-F4	107.5
F3-C2-O5	112.1
F4-C2-O5	112.1
C2-O5-C6	115.8
O5-C6-C7	126.7
O5-C6-S16	119.9
C7-C6-S16	113.3
C6-C7-C8	111.1
C7-C8-C9	113.5
C8-C9-C10	128.1
C8-C9-S16	111.1